Isomers (calculated, isolated molecules, 298.15 K, ±0.2 kcal/mol)

**C7H10BrN**

| isomer | relative enthalpy (kcal/mol) |
| --- | --- |
| N#C[C@H]1CC[C@H](Br)CC1 | 0.0 |
| N#C[C@@H]1CCC[C@@H](Br)C1 | 0.8 |
| N#C[C@@H]1CCCC[C@H]1Br | 2.0 |
| N#CC[C@@H]1CC[C@@H](Br)C1 | 5.2 |
| NC/C=C/C=C/C=C\Br | 41.5 |

**C9H15NO**

| isomer | relative enthalpy (kcal/mol) |
| --- | --- |
| CC[C@@H]1C=CCC[C@H]1C(N)=O | 0.0 |
| CC[C@@H]1C=CCC[C@@H]1C(N)=O | 1.3 |

**C10H19FN2**

| isomer | relative enthalpy (kcal/mol) |
| --- | --- |
| NN[C@@]12CCCC[C@@H]1CCC[C@H]2F | 0.0 |
| NN[C@@]12CCCC[C@H]1CCC[C@@H]2F | 0.9 |
| NN[C@@]12CCCC[C@H]1CCC[C@H]2F | 1.0 |
| NN[C@@]12CCCC[C@@H]1CCC[C@@H]2F | 2.0 |